Conformers, computed (gas phase, atoms numbered as in the SMILES, hydrogens last, ±0.004 eV)

C=C[C@H](S)OC/C=C\SC

| conformer | shape | energy above the lowest (eV) |
| --- | --- | --- |
| 1 | C1-C2-C3-S4 121°; C2-C3-S4-H15 -50°; C2-C3-O5-C6 -165°; C3-O5-C6-C7 71°; O5-C6-C7-C8 -115° | 0.000 |
| 2 | C1-C2-C3-S4 -110°; C2-C3-S4-H15 -51°; C2-C3-O5-C6 -166°; C3-O5-C6-C7 71°; O5-C6-C7-C8 -113° | 0.045 |
| 3 | C1-C2-C3-S4 -110°; C2-C3-S4-H15 -52°; C2-C3-O5-C6 -166°; C3-O5-C6-C7 -177°; O5-C6-C7-C8 -139° | 0.083 |
| 4 | C1-C2-C3-S4 -110°; C2-C3-S4-H15 -54°; C2-C3-O5-C6 -168°; C3-O5-C6-C7 177°; O5-C6-C7-C8 145° | 0.086 |
| 5 | C1-C2-C3-S4 -122°; C2-C3-S4-H15 176°; C2-C3-O5-C6 52°; C3-O5-C6-C7 164°; O5-C6-C7-C8 141° | 0.147 |

C=C[C@H](S)OC/C=C\c1ccc(N)cc1

| conformer | shape | energy above the lowest (eV) |
| --- | --- | --- |
| 1 | C1-C2-C3-S4 122°; C2-C3-S4-H20 -51°; C2-C3-O5-C6 -167°; C3-O5-C6-C7 72°; O5-C6-C7-C8 -113° | 0.000 |
| 2 | C1-C2-C3-S4 124°; C2-C3-S4-H20 -53°; C2-C3-O5-C6 -166°; C3-O5-C6-C7 64°; O5-C6-C7-C8 35° | 0.059 |
| 3 | C1-C2-C3-S4 -123°; C2-C3-S4-H20 180°; C2-C3-O5-C6 -77°; C3-O5-C6-C7 -77°; O5-C6-C7-C8 113° | 0.068 |
| 4 | C1-C2-C3-S4 -122°; C2-C3-S4-H20 176°; C2-C3-O5-C6 -77°; C3-O5-C6-C7 -66°; O5-C6-C7-C8 -26° | 0.115 |
| 5 | C1-C2-C3-S4 -121°; C2-C3-S4-H20 176°; C2-C3-O5-C6 -74°; C3-O5-C6-C7 -66°; O5-C6-C7-C8 -24° | 0.120 |